Computed reaction enthalpies from bond strengths (gas phase, 298.15 K, bond dissociation enthalpies in kcal/mol, ±0.5 kcal/mol)

N#CCCOC=CC1CCC1 + hydrogen ([H][H]) → hydrogen cyanide (C#N) + CCOC=CC1CCC1
Broken: C-C in N#CCCOC=CC1CCC1 120.9, H-H in hydrogen ([H][H]) 104.1
Formed: C-H in hydrogen cyanide (C#N) 126.3, C-H in CCOC=CC1CCC1 102.7
ΔH = 225.0 - 229.0 = -4.0 kcal/mol